Molecules relaxed and distorted, computed positions (Å). Atoms in the order of the SMILES, hydrogens last

## CO/C(CP(C)C)=N\CCN

4.62 eV higher:
28
positions
C -0.15 3.01 0.22
O -0.10 1.91 -0.75
C 0.52 0.93 -0.30
C 0.68 0.69 1.21
P -0.85 0.17 2.12
C -0.18 -0.19 3.57
C -1.20 -1.50 1.43
N 0.76 -0.10 -1.08
C 0.34 0.05 -2.33
C 0.62 -1.16 -3.16
N -0.17 -2.29 -2.69
H -0.83 3.91 -0.42
H 0.73 3.46 0.47
H -0.93 2.75 0.98
H 1.08 1.58 1.73
H 1.40 -0.30 1.31
H 0.24 0.71 4.09
H 0.81 -0.86 3.44
H -0.78 -0.73 4.29
H -1.59 -1.46 0.39
H -2.08 -1.86 1.99
H -0.31 -1.99 1.46
H -0.78 0.34 -2.53
H 0.78 0.97 -3.02
H 0.25 -0.94 -4.26
H 1.78 -1.49 -3.26
H 0.05 -2.40 -1.52
H -0.12 -3.03 -3.16

Relaxed:
28
positions
C -0.29 3.09 0.17
O -0.12 2.00 -0.73
C 0.43 0.84 -0.28
C 0.68 0.65 1.18
P -0.88 0.21 2.09
C -0.11 -0.27 3.69
C -1.16 -1.46 1.38
N 0.68 -0.10 -1.09
C 0.34 0.10 -2.49
C 0.60 -1.19 -3.24
N -0.25 -2.25 -2.69
H -0.79 3.86 -0.40
H 0.68 3.46 0.51
H -0.91 2.82 1.02
H 1.09 1.55 1.65
H 1.40 -0.16 1.28
H 0.29 0.62 4.18
H 0.70 -0.99 3.55
H -0.86 -0.70 4.34
H -1.48 -1.37 0.35
H -1.96 -1.95 1.95
H -0.26 -2.07 1.42
H -0.71 0.38 -2.59
H 0.94 0.91 -2.92
H 0.34 -1.05 -4.29
H 1.67 -1.42 -3.19
H -0.01 -2.35 -1.71
H -0.05 -3.13 -3.13

## C#CC[C@H](Br)CCCF

0.15 eV higher:
19
positions
C -1.39 -1.73 2.56
C -1.65 -0.84 1.79
C -1.93 0.25 0.86
C -0.66 0.69 0.14
Br -1.10 2.28 -0.92
C -0.09 -0.39 -0.75
C 1.16 -0.01 -1.55
C 2.28 0.53 -0.69
F 2.60 -0.39 0.31
H -1.17 -2.52 3.24
H -2.67 -0.06 0.13
H -2.35 1.09 1.41
H 0.07 1.04 0.86
H -0.87 -0.73 -1.44
H 0.15 -1.24 -0.10
H 0.91 0.75 -2.29
H 1.51 -0.89 -2.09
H 2.03 1.39 -0.24
H 3.18 0.70 -1.28

Relaxed:
19
positions
C -1.39 -1.73 2.56
C -1.65 -0.84 1.79
C -1.93 0.25 0.86
C -0.66 0.69 0.14
Br -1.10 2.28 -0.92
C -0.09 -0.39 -0.75
C 1.16 -0.01 -1.55
C 2.28 0.53 -0.69
F 2.60 -0.39 0.31
H -1.17 -2.52 3.24
H -2.67 -0.06 0.13
H -2.35 1.09 1.41
H 0.07 1.04 0.86
H -0.87 -0.73 -1.44
H 0.15 -1.24 -0.10
H 0.91 0.75 -2.29
H 1.51 -0.89 -2.09
H 2.00 1.46 -0.20
H 3.18 0.70 -1.28

## CS[C@H](F)CCC(=O)O

3.01 eV higher:
18
positions
C -1.87 -1.88 -1.19
S -0.86 -0.52 -1.43
C -1.04 0.21 0.08
F -2.53 0.63 0.14
C -0.13 1.44 0.21
C 1.17 1.23 0.00
C 1.86 0.24 0.88
O 1.39 -0.28 1.93
O 3.21 -0.02 0.73
H -2.00 -2.67 -2.08
H -3.06 -1.70 -0.83
H -1.38 -2.55 -0.45
H -0.82 -0.62 0.92
H -0.51 2.15 -0.56
H -0.33 1.78 1.27
H 1.41 0.83 -1.13
H 1.89 2.12 -0.03
H 3.58 -0.53 1.40

Relaxed:
18
positions
C -1.91 -2.03 -1.17
S -0.96 -0.54 -1.52
C -1.08 0.23 0.10
F -2.39 0.63 0.34
C -0.20 1.46 0.19
C 1.28 1.20 -0.04
C 1.90 0.29 0.98
O 1.35 -0.18 1.94
O 3.20 0.04 0.69
H -1.90 -2.64 -2.07
H -2.94 -1.78 -0.92
H -1.45 -2.59 -0.36
H -0.83 -0.51 0.86
H -0.55 2.18 -0.54
H -0.35 1.88 1.18
H 1.47 0.77 -1.03
H 1.84 2.14 -0.01
H 3.52 -0.54 1.39

## O=CN(COC(F)(F)F)CB(O)O

2.79 eV higher:
20
positions
O -2.54 -0.99 -1.15
C -2.22 -0.22 -0.24
N -1.03 0.44 -0.36
C -0.30 1.26 0.56
O 0.34 0.34 1.51
C 1.30 0.99 2.13
F 2.24 1.50 1.33
F 0.76 2.10 2.92
F 1.89 0.23 2.99
C -0.20 0.12 -1.53
B 0.41 -1.45 -1.33
O 0.63 -2.17 -0.21
O 0.71 -2.12 -2.50
H -2.70 0.10 0.64
H -1.21 1.52 1.25
H 0.20 1.99 0.24
H -0.74 0.06 -2.38
H 0.69 0.71 -1.64
H 0.41 -1.60 0.64
H 1.30 -3.04 -2.42

Relaxed:
20
positions
O -2.60 -1.02 -1.09
C -2.18 -0.20 -0.31
N -0.97 0.43 -0.44
C -0.48 1.21 0.61
O 0.36 0.37 1.47
C 1.31 1.02 2.16
F 2.23 1.58 1.36
F 0.80 2.00 2.90
F 1.92 0.16 2.95
C -0.10 0.01 -1.54
B 0.46 -1.47 -1.41
O 0.66 -2.09 -0.22
O 0.81 -2.09 -2.56
H -2.75 0.14 0.57
H -1.29 1.59 1.22
H 0.14 2.03 0.24
H -0.66 0.11 -2.47
H 0.72 0.73 -1.59
H 0.46 -1.54 0.54
H 1.17 -2.96 -2.40

## C=C/C=C/C(=O)P(C)C

Relaxed:
20
positions
C 3.43 -1.87 1.21
C 2.15 -1.73 1.59
C 1.20 -0.94 0.85
C -0.09 -0.78 1.22
C -1.06 0.02 0.47
O -2.21 0.13 0.86
P -0.52 0.90 -1.13
C -1.92 0.30 -2.15
C -1.20 2.55 -0.67
H 4.13 -2.46 1.78
H 3.79 -1.39 0.31
H 1.80 -2.21 2.50
H 1.55 -0.45 -0.06
H -0.47 -1.25 2.12
H -2.87 0.40 -1.62
H -1.77 -0.75 -2.42
H -1.95 0.88 -3.08
H -2.21 2.45 -0.27
H -0.56 3.02 0.06
H -1.22 3.17 -1.56

0.88 eV higher:
20
positions
C 3.41 -1.86 1.19
C 2.13 -1.68 1.60
C 1.23 -0.92 0.89
C -0.06 -0.74 1.28
C -1.09 0.05 0.50
O -2.24 0.14 0.90
P -0.56 0.88 -1.11
C -1.93 0.22 -2.20
C -1.29 2.53 -0.71
H 4.06 -2.47 1.74
H 3.77 -1.36 0.26
H 1.76 -2.19 2.46
H 1.57 -0.45 -0.07
H -0.41 -1.22 2.10
H -2.88 0.38 -1.61
H -1.76 -0.77 -2.31
H -1.90 0.73 -3.06
H -2.20 2.41 -0.20
H -0.59 2.93 0.01
H -1.20 3.13 -1.68

## CP(C)C[C@H](CO)CCO

0.52 eV higher:
27
positions
C 1.52 1.69 -1.74
P 2.08 0.70 -0.30
C 3.43 -0.25 -1.11
C 0.78 -0.60 -0.30
C -0.54 -0.14 0.33
C -0.39 -0.05 1.84
O -1.36 0.82 2.44
C -1.68 -1.07 -0.09
C -3.01 -0.82 0.60
O -3.38 0.58 0.56
H 2.27 2.43 -1.98
H 0.60 2.22 -1.49
H 1.34 1.06 -2.61
H 3.81 -1.01 -0.42
H 3.09 -0.73 -2.02
H 4.25 0.43 -1.35
H 1.16 -1.47 0.25
H 0.61 -0.93 -1.33
H -0.78 0.87 -0.03
H 0.61 0.29 2.10
H -0.53 -1.04 2.29
H -0.95 1.67 2.57
H -1.82 -0.98 -1.17
H -1.38 -2.11 0.10
H -3.78 -1.44 0.15
H -2.94 -1.10 1.66
H -2.94 1.01 1.14

Relaxed:
27
positions
C 1.52 1.69 -1.74
P 2.08 0.70 -0.30
C 3.43 -0.25 -1.11
C 0.78 -0.60 -0.30
C -0.54 -0.14 0.33
C -0.39 -0.05 1.84
O -1.36 0.82 2.44
C -1.68 -1.07 -0.09
C -3.01 -0.82 0.60
O -3.44 0.52 0.48
H 2.27 2.43 -1.98
H 0.60 2.22 -1.49
H 1.34 1.06 -2.61
H 3.81 -1.01 -0.42
H 3.09 -0.73 -2.02
H 4.25 0.43 -1.35
H 1.16 -1.47 0.25
H 0.61 -0.93 -1.33
H -0.78 0.87 -0.03
H 0.61 0.29 2.10
H -0.53 -1.04 2.29
H -0.95 1.67 2.57
H -1.82 -0.98 -1.17
H -1.38 -2.11 0.10
H -3.78 -1.44 0.15
H -2.94 -1.10 1.66
H -2.94 1.01 1.14

## C/N=C(/S)CC=O

Relaxed:
14
positions
C -0.23 0.92 -1.62
N -1.09 -0.01 -0.89
C -0.62 -0.70 0.06
S -1.67 -1.79 0.96
C 0.80 -0.70 0.59
C 1.02 0.51 1.47
O 1.88 1.34 1.28
H -0.24 0.64 -2.67
H -0.67 1.91 -1.54
H 0.80 0.97 -1.26
H -2.78 -1.43 0.31
H 0.96 -1.59 1.20
H 1.54 -0.69 -0.21
H 0.32 0.61 2.32

3.93 eV higher:
14
positions
C -0.23 0.85 -1.57
N -1.04 0.05 -0.97
C -0.65 -0.65 0.13
S -1.70 -1.81 0.84
C 0.89 -0.81 0.57
C 0.96 0.45 1.40
O 1.81 1.39 1.38
H -0.18 0.56 -2.70
H -0.67 2.01 -1.44
H 0.87 0.81 -1.18
H -2.72 -1.38 0.35
H 0.84 -1.44 1.14
H 1.60 -0.74 -0.18
H 0.37 0.62 2.31